A distorted molecule, computed positions (Å) and forces (kJ/mol/Å, ±0.9). Atoms in the order of the SMILES, hydrogens last

# NCCOC(=O)OCc1ccc(C(F)(F)F)cc1

Energy above the relaxed shape: 155.1 kJ/mol

atom  x (Å)   y (Å)   z (Å)   Fx (kJ/mol/Å)  Fy (kJ/mol/Å)  Fz (kJ/mol/Å)
N1    -4.594  0.469   -2.752  26.5           363.3          -115.8
C2    -4.391  -0.341  -1.575  245.7          38.0           -166.2
C3    -2.931  -0.865  -1.677  -154.6         -147.2         199.2
O4    -2.025  0.189   -1.561  -178.1         173.2          -2.9
C5    -0.774  -0.122  -1.617  -36.3          487.8          111.8
O6    -0.362  -1.188  -1.726  255.0          -425.9         -68.8
O7    -0.092  1.074   -1.437  32.7           -152.1         -44.3
C8    1.369   0.874   -1.404  -138.7         -15.0          -80.3
C9    1.770   0.495   -0.015  7.0            59.1           -122.2
C10   1.805   1.473   0.995   -47.8          -21.7          -161.9
C11   2.248   1.149   2.209   18.3           -127.6         209.4
C12   2.655   -0.206  2.478   -96.2          352.8          -238.3
C13   3.156   -0.498  3.730   53.9           -248.3         676.6
F14   2.601   0.179   4.780   -85.0          24.7           -88.7
F15   2.932   -1.844  4.118   34.3           137.2          -109.7
F16   4.433   -0.280  3.969   123.7          -14.1          -107.2
C17   2.717   -1.101  1.488   -177.3         9.9            -199.2
C18   2.160   -0.780  0.213   177.5          -121.3         102.7
H19   -3.988  1.401   -2.788  -126.7         -275.6         46.9
H20   -5.543  0.872   -2.788  49.9           -55.3          10.2
H21   -4.517  0.188   -0.667  -22.0          28.0           113.2
H22   -5.045  -1.168  -1.688  -53.6          -80.8          34.6
H23   -2.786  -1.565  -0.818  9.9            41.2           -51.4
H24   -2.741  -1.432  -2.563  -12.2          -13.5          -72.6
H25   1.608   0.109   -2.196  6.4            75.9           99.5
H26   1.707   1.865   -1.687  39.4           -7.8           -2.3
H27   1.443   2.447   0.756   -9.8           56.7           -0.3
H28   2.173   1.841   3.032   24.4           9.5            3.8
H29   2.978   -2.070  1.731   71.8           -177.6         13.2
H30   2.247   -1.525  -0.576  -38.1          26.7           10.9

Bond to hydrogen, length, relaxed length, force on H away from its neighbour:
N1–H19 1.112 1.012 -301.5
N1–H20 1.032 1.010 -67.9
C2–H21 1.058 1.095 113.7
C2–H22 1.060 1.090 92.4
C3–H23 1.118 1.087 -64.0
C3–H24 1.069 1.088 65.2
C8–H25 1.127 1.087 -120.1
C8–H26 1.085 1.087 5.8
C10–H27 1.066 1.082 55.2
C11–H28 1.078 1.080 7.3
C17–H29 1.033 1.080 187.9
C18–H30 1.089 1.079 -29.2